# Computed bond dissociation enthalpies of COc1ccc(C2COC(=O)C2N)cc1 (isolated molecules, 298.15 K, machine-learned potential, ±3 kJ/mol)

bond,radicals formed,bond dissociation enthalpy (kJ/mol)
C-O,methyl radical ([CH3]) + NC1C(=O)OCC1c1ccc([O])cc1,273
C-H,COc1ccc(C2COC(=O)[C]2N)cc1 + hydrogen atom ([H]),336
C-N,COc1ccc(C2[CH]C(=O)OC2)cc1 + amino radical ([NH2]),346
C-H,COc1ccc([C]2COC(=O)C2N)cc1 + hydrogen atom ([H]),364
C-H,COc1ccc(C2[CH]OC(=O)C2N)cc1 + hydrogen atom ([H]),408
C-H,[CH2]Oc1ccc(C2COC(=O)C2N)cc1 + hydrogen atom ([H]),409
N-H,COc1ccc(C2COC(=O)C2[NH])cc1 + hydrogen atom ([H]),424
C-O,methoxy radical (C[O]) + NC1C(=O)OCC1c1cc[c]cc1,428
C-C,COc1cc[c]cc1 + NC1[CH]COC1=O,436
C-H,COc1c[c]c(C2COC(=O)C2N)cc1 + hydrogen atom ([H]),467
C-H,COc1[c]cc(C2COC(=O)C2N)cc1 + hydrogen atom ([H]),472